## Isomers of C11H14OS (calculated, isolated molecules, 298.15 K, from a machine-learned potential, ±0.2 kcal/mol)

isomer,enthalpy above the lowest of these (kcal/mol)
OCC[C@H]1C[C@H]1/C=C\c1cccs1,0.2
OCC[C@H]1C[C@H]1/C=C/c1cccs1,0.3
OCC[C@H]1C[C@@H]1/C=C/c1cccs1,0.0
OCC[C@H]1C[C@@H]1/C=C\c1cccs1,0.7